## Reaction energies (computed, gas phase, 298.15 K, machine-learned potential, ±0.03 eV)

reaction,reaction enthalpy (eV)
CC1CC1 + CC=NCCN → NCCN=CCC1CC1 + C,-0.113
CCN=CCC1CC1 + CN → NCCN=CCC1CC1 + C,-0.251
CC(C)CC=NCCN → NCCN=CCC1CC1 + [H][H],1.626
NCCNCCC1CC1 → NCCN=CCC1CC1 + [H][H],0.823
NC(Cl)CN=CCCO + Cl → NCCN=CCCO + ClCl,1.412
NCCN=CCC(O)Cl + Cl → NCCN=CCCO + ClCl,1.331
CCC=NCCN + CO → NCCN=CCCO + C,-0.374
NCCNCCCO → NCCN=CCCO + [H][H],0.797
NCC(Cl)N=CCO + Cl → NCCN=CCO + ClCl,1.300
NCCNCCO → NCCN=CCO + [H][H],0.834
CC=NCCN + CO → NCCN=CCO + C,-0.304
CCN + CN=CCO → NCCN=CCO + C,-0.234
NCCNCCc1ccccc1 → NCCN=CCc1ccccc1 + [H][H],0.883
C=NCCN + CCc1ccccc1 → NCCN=CCc1ccccc1 + C,-0.342
NCC(Cl)N=CCc1ccccc1 + Cl → NCCN=CCc1ccccc1 + ClCl,1.453
CCN=CCc1ccccc1 + CN → NCCN=CCc1ccccc1 + C,-0.220
CC(F)(F)F + CC=NCN → NCN=CCC(F)(F)F + C,0.021
CCC=NCN + FC(F)F → NCN=CCC(F)(F)F + C,-0.359
NCNCCC(F)(F)F → NCN=CCC(F)(F)F + [H][H],0.906
NC(Cl)N=CCC(F)(F)F + Cl → NCN=CCC(F)(F)F + ClCl,1.437
CC(C)CC=NCN → NCN=CCC1CC1 + [H][H],1.649
CCCCC=NCN → NCN=CCC1CC1 + [H][H],1.569
NCN=CCC1(Cl)CC1 + Cl → NCN=CCC1CC1 + ClCl,1.305
NCNCCC1CC1 → NCN=CCC1CC1 + [H][H],0.873